# Conformers of CS(=O)(=O)/C(=C/CCl)C1CC1 (calculated, gas phase, atoms numbered as in the SMILES, hydrogens last, from a machine-learned potential, ±0.1 kcal/mol)

conformer: shape, energy above the lowest (kcal/mol)
1: C1-S2-C5-C6 -114°; C5-C6-C7-Cl8 -105°; S2-C5-C9-C10 -80°, 0.00
2: C1-S2-C5-C6 126°; C5-C6-C7-Cl8 -110°; S2-C5-C9-C10 -126°, 0.38
3: C1-S2-C5-C6 -121°; C5-C6-C7-Cl8 -110°; S2-C5-C9-C10 48°, 0.58
4: C1-S2-C5-C6 110°; C5-C6-C7-Cl8 -103°; S2-C5-C9-C10 138°, 2.90